## Enthalpies of isomers of C8H8F3NO2 (calculated, gas phase, 298.15 K, from a machine-learned potential, ±0.2 kcal/mol)

isomer: relative enthalpy (kcal/mol)
- C=CO[C@H](/C=C\CC#N)OC(F)(F)F: 2.5
- C=CO[C@H](/C=C/CC#N)OC(F)(F)F: 0.0